Computed reaction energies (gas phase, 298.15 K, ±0.6 kcal/mol)

reaction: type | ΔH (kcal/mol)
CC(=O)CC(O)OC(C)=O = CC(=O)CC(=O)OC(C)=O + hydrogen, [H][H]: loss of hydrogen from the alcohol | 16.0
CC(=O)CC(O)OC(C)=O = CC(=O)C=COC(C)=O + water, O: loss of water | 16.8